Electron affinities of radicals (computed, isolated molecules, 298.15 K, from a machine-learned potential, ±2 kJ/mol)

radical: anion; electron affinity (kJ/mol)
- N#C[CH]C=NCC=O: N#C[CH-]C=NCC=O; 271
- N#CCC=N[CH]C=O: N#CCC=N[CH-]C=O; 234
- [C]#Cc1cccnc1P(=O)(OC)OC: [C-]#Cc1cccnc1P(=O)(OC)OC; 357
- [CH2]C(=O)OC(CCCl)C1CC1: [CH2-]C(=O)OC(CCCl)C1CC1; 204
- C=CC(C)[N]C=CC(F)(F)F: C=CC(C)[N-]C=CC(F)(F)F; 215
- C1=CC(C2CC2)C=C[N]1: C1=CC(C2CC2)C=C[N-]1; 138